## Computed reaction enthalpies from bond strengths (gas phase, 298.15 K, bond dissociation enthalpies in kJ/mol, ±2 kJ/mol)

CC(C)(C)CC(=O)CBr + Br → CC(C)(C)CBr + O=CCBr
Broken: C-C in CC(C)(C)CC(=O)CBr 347, Br-H in Br 365
Formed: C-Br in CC(C)(C)CBr 303, C-H in O=CCBr 371
ΔH = 712 - 674 = 38 kJ/mol

CC(C)(C)CC(=O)CC#N + S → CC(C)(C)S + CC(=O)CC#N
Broken: C-C in CC(C)(C)CC(=O)CC#N 335, S-H in S 380
Formed: C-S in CC(C)(C)S 305, C-H in CC(=O)CC#N 401
ΔH = 715 - 706 = 9 kJ/mol